Isomers, computed (gas phase, 298.15 K, ±0.009 eV)

**C6H13NOS**

isomer	relative enthalpy (eV)
CS[C@@H]1CCC[C@@H](O)N1	0.083
CS[C@@H]1CCC[C@H](O)N1	0.000

**C9H13NO2Si**

isomer	relative enthalpy (eV)
COc1ccc(/C(C[SiH3])=N/O)cc1	0.000
COc1ccc(/C(C[SiH3])=N\O)cc1	0.149